Computed geometry (isolated molecules, Å, at the energy minimum)

22
C10H7F2N3
N 0.873 1.918 -3.373
H -1.205 -0.265 -1.857
C -0.369 0.409 -1.972
H 2.248 1.762 -0.310
H 2.499 2.834 -2.512
C 1.299 -0.212 1.333
C -2.477 -1.812 1.978
N -0.924 -0.589 0.592
C 0.988 -0.895 2.494
C 0.289 -0.069 0.380
H 2.293 0.175 1.172
C -0.136 1.066 -3.172
H -2.518 -2.358 2.917
N -0.224 -1.413 2.719
C 1.552 1.522 -1.102
C -1.106 -1.226 1.742
C 0.499 0.632 -0.906
C 1.692 2.134 -2.341
H 1.726 -1.042 3.271
F -2.802 -2.649 0.965
H -0.793 0.903 -4.016
F -3.403 -0.825 2.000
SMILES: FC(F)c1nccc(-c2ccncc2)n1

13
C5H3BrF2N2
H -1.942 0.254 2.299
H -0.835 -1.945 1.779
Br -1.672 2.903 0.964
C 1.432 -0.226 -1.683
F 0.991 -1.153 -2.563
N 0.229 -1.205 0.179
H 1.551 0.725 -2.196
C -1.247 0.145 1.482
C -0.632 -1.063 1.188
F 2.637 -0.638 -1.226
C -0.910 1.210 0.659
N -0.063 1.104 -0.349
C 0.462 -0.110 -0.531
SMILES: FC(F)c1nccc(Br)n1

16
C6H5ClF2N2
C -0.572 0.208 -2.610
H -1.582 0.192 -3.012
F 0.024 1.372 -2.952
N 0.592 0.161 -0.492
F 0.144 -0.794 -3.175
C 0.579 0.003 0.833
H -2.706 -0.584 1.230
Cl 1.931 0.014 3.232
C -0.577 0.044 -1.110
C -1.752 -0.372 0.765
C -0.595 -0.273 1.521
H 2.595 -0.624 1.074
H 2.349 1.117 1.203
N -1.761 -0.212 -0.561
C 1.936 0.147 1.463
H -0.606 -0.400 2.591
SMILES: FC(F)c1nccc(CCl)n1

23
C11H8ClFN2
F 2.054 1.715 4.022
H -0.118 -2.333 -1.550
H 0.265 2.183 3.228
C 1.872 -0.526 2.448
C 1.704 -1.608 1.596
C -1.446 -1.360 -2.926
Cl -3.118 -0.094 -4.625
C -2.012 0.930 -2.386
H -2.547 1.836 -2.629
C 1.263 1.891 2.905
H -1.115 1.707 -0.600
C -1.213 0.854 -1.254
H 1.690 2.691 2.301
C 0.325 -0.397 0.261
N 0.419 0.703 1.016
H 2.493 -0.572 3.328
H 2.200 -2.550 1.792
C -0.526 -0.321 -0.946
N 0.941 -1.561 0.508
C 1.189 0.629 2.100
C -2.121 -0.181 -3.213
C -0.651 -1.426 -1.791
H -1.546 -2.210 -3.584
SMILES: FCc1ccnc(-c2ccc(Cl)cc2)n1